Computed conformers (gas phase, atoms numbered as in the SMILES, hydrogens last, machine-learned potential, ±0.4 kJ/mol):

O=C(O)C/C(O)=C/c1ccccc1

conformer: shape | ΔE (kJ/mol)
1: O1-C2-O3-H14 0°; O1-C2-C4-C5 42°; C2-C4-C5-O6 -51°; C4-C5-O6-H17 25°; C5-C7-C8-C9 177°; hydrogen bond O6-H···O1 1.89 Å | 0.00
2: O1-C2-O3-H14 0°; O1-C2-C4-C5 16°; C2-C4-C5-O6 71°; C4-C5-O6-H17 178°; C5-C7-C8-C9 -47° | 8.87
3: O1-C2-O3-H14 -2°; O1-C2-C4-C5 117°; C2-C4-C5-O6 64°; C4-C5-O6-H17 -21°; C5-C7-C8-C9 -176° | 9.01
4: O1-C2-O3-H14 -178°; O1-C2-C4-C5 140°; C2-C4-C5-O6 66°; C4-C5-O6-H17 -173°; C5-C7-C8-C9 46° | 12.66

O=C(O)C/C(O)=C/c1ccco1

1: O1-C2-O3-H13 -1°; O1-C2-C4-C5 -39°; C2-C4-C5-O6 50°; C4-C5-O6-H16 -26°; C5-C7-C8-C9 3°; hydrogen bond O6-H···O1 1.90 Å | 0.00
2: O1-C2-O3-H13 -177°; O1-C2-C4-C5 139°; C2-C4-C5-O6 66°; C4-C5-O6-H16 -178°; C5-C7-C8-C9 180° | 1.31
3: O1-C2-O3-H13 -2°; O1-C2-C4-C5 119°; C2-C4-C5-O6 63°; C4-C5-O6-H16 -21°; C5-C7-C8-C9 2° | 8.99
4: O1-C2-O3-H13 1°; O1-C2-C4-C5 19°; C2-C4-C5-O6 70°; C4-C5-O6-H16 -166°; C5-C7-C8-C9 28° | 10.49
5: O1-C2-O3-H13 -1°; O1-C2-C4-C5 -39°; C2-C4-C5-O6 50°; C4-C5-O6-H16 -26°; C5-C7-C8-C9 -180°; hydrogen bond O6-H···O1 1.91 Å | 11.21

O=C(O)C/C(O)=C/c1cccs1

1: O1-C2-O3-H13 0°; O1-C2-C4-C5 41°; C2-C4-C5-O6 -50°; C4-C5-O6-H16 25°; C5-C7-C8-C9 -2°; hydrogen bond O6-H···O1 1.90 Å | 0.00
2: O1-C2-O3-H13 1°; O1-C2-C4-C5 17°; C2-C4-C5-O6 71°; C4-C5-O6-H16 177°; C5-C7-C8-C9 -41° | 8.65
3: O1-C2-O3-H13 -2°; O1-C2-C4-C5 120°; C2-C4-C5-O6 63°; C4-C5-O6-H16 -22°; C5-C7-C8-C9 3° | 9.02

O=C(O)C/C(O)=C\c1cccs1

1: O1-C2-O3-H13 1°; O1-C2-C4-C5 30°; C2-C4-C5-O6 -45°; C4-C5-O6-H16 28°; C5-C7-C8-C9 44°; hydrogen bond O6-H···O1 1.86 Å | 0.00
2: O1-C2-O3-H13 0°; O1-C2-C4-C5 -49°; C2-C4-C5-O6 59°; C4-C5-O6-H16 -29°; C5-C7-C8-C9 46°; hydrogen bond O6-H···O1 1.98 Å | 0.92
3: O1-C2-O3-H13 -2°; O1-C2-C4-C5 110°; C2-C4-C5-O6 74°; C4-C5-O6-H16 -25°; C5-C7-C8-C9 41° | 5.36

O=C(O)C/C=C(/O)CC(=O)O

1: O1-C2-O3-H12 -2°; O1-C2-C4-C5 77°; C2-C4-C5-C6 -80°; C5-C6-O7-H16 -162°; C5-C6-C8-C9 119°; hydrogen bond O7-H···O10 2.12 Å; hydrogen bond O11-H···O1 1.85 Å | 0.00
2: O1-C2-O3-H12 2°; O1-C2-C4-C5 -92°; C2-C4-C5-C6 78°; C5-C6-O7-H16 -155°; C5-C6-C8-C9 137°; hydrogen bond O7-H···O10 1.88 Å | 3.52
3: O1-C2-O3-H12 0°; O1-C2-C4-C5 -53°; C2-C4-C5-C6 78°; C5-C6-O7-H16 148°; C5-C6-C8-C9 -129°; hydrogen bond O7-H···O10 1.91 Å | 4.91
4: O1-C2-O3-H12 179°; O1-C2-C4-C5 117°; C2-C4-C5-C6 117°; C5-C6-O7-H16 4°; C5-C6-C8-C9 -87°; hydrogen bond O3-H···O10 1.85 Å | 6.90
5: O1-C2-O3-H12 1°; O1-C2-C4-C5 6°; C2-C4-C5-C6 122°; C5-C6-O7-H16 -151°; C5-C6-C8-C9 133°; hydrogen bond O7-H···O10 1.91 Å | 8.39

19
O=C(O)C/C=C(/O)CC(=O)O conformer 1, 0.00 kJ/mol
O -1.8019 0.3425 0.9991
C -1.8691 0.8363 -0.1057
O -3.0054 0.8457 -0.8067
C -0.7156 1.4663 -0.8419
C 0.1791 0.4036 -1.4269
C 1.0993 -0.2680 -0.7268
O 1.8743 -1.1962 -1.3442
C 1.3701 -0.0912 0.7408
C 1.1088 -1.4240 1.4189
O 1.9102 -2.3228 1.3493
O -0.0605 -1.5744 2.0340
H -3.6684 0.3815 -0.2776
H -1.1047 2.1023 -1.6318
H -0.1822 2.0935 -0.1300
H 0.0566 0.1552 -2.4713
H 2.2625 -1.7731 -0.6717
H 0.7595 0.6991 1.1636
H 2.4254 0.1390 0.8853
H -0.6380 -0.8154 1.8436

19
O=C(O)C/C=C(/O)CC(=O)O conformer 2, 3.52 kJ/mol
O 0.6988 -2.4482 0.7509
C 0.5015 -2.3684 -0.4349
O -0.0756 -3.3569 -1.1442
C 0.8082 -1.1615 -1.2822
C -0.4034 -0.2696 -1.3640
C -0.7963 0.5710 -0.4017
O -1.9583 1.2607 -0.5534
C -0.0867 0.7449 0.9135
C 0.0460 2.1837 1.3316
O -0.7623 3.0540 1.1013
O 1.1593 2.4107 2.0379
H -0.2918 -4.0547 -0.5124
H 1.6570 -0.6547 -0.8297
H 1.0908 -1.4839 -2.2810
H -1.0351 -0.3505 -2.2372
H -1.9002 2.0618 -0.0117
H -0.6745 0.2556 1.6966
H 0.8856 0.2652 0.9197
H 1.1371 3.3407 2.3006

19
O=C(O)C/C=C(/O)CC(=O)O conformer 3, 4.91 kJ/mol
O -1.9677 -0.4247 0.3294
C -1.4828 -1.3927 0.8550
O -2.2193 -2.4477 1.2530
C -0.0136 -1.5636 1.1686
C 0.8551 -1.3407 -0.0356
C 1.1901 -0.1477 -0.5313
O 2.0216 -0.0773 -1.6082
C 0.7784 1.1709 0.0587
C 0.1711 2.0916 -0.9658
O 0.4700 2.1157 -2.1376
O -0.7172 2.9347 -0.4324
H -3.1357 -2.2382 1.0307
H 0.1482 -2.5569 1.5767
H 0.2107 -0.8496 1.9633
H 1.2189 -2.2116 -0.5627
H 1.7604 0.7011 -2.1218
H 1.6668 1.6864 0.4376
H 0.0736 1.0489 0.8728
H -1.0287 3.5014 -1.1503

19
O=C(O)C/C=C(/O)CC(=O)O conformer 4, 6.90 kJ/mol
O -3.6102 0.6916 0.7902
C -2.5163 0.2426 0.5826
O -2.1032 -0.8817 1.1792
C -1.5118 0.9068 -0.3515
C -0.2809 1.3336 0.3877
C 0.9535 0.8747 0.1742
O 2.0384 1.2333 0.9255
C 1.3693 -0.1063 -0.8755
C 1.2205 -1.5343 -0.4160
O 0.3449 -1.9449 0.3073
O 2.1522 -2.3354 -0.9400
H -1.2028 -1.1224 0.9007
H -2.0219 1.7589 -0.7947
H -1.2688 0.2003 -1.1462
H -0.4291 2.0473 1.1918
H 1.7474 1.7959 1.6482
H 0.7576 -0.0039 -1.7719
H 2.4029 0.0751 -1.1581
H 1.9584 -3.2313 -0.6335

O=C(O)C/C=C(\O)CC(=O)O

1: O1-C2-O3-H12 0°; O1-C2-C4-C5 6°; C2-C4-C5-C6 143°; C5-C6-O7-H16 -153°; C5-C6-C8-C9 131°; hydrogen bond O7-H···O10 1.91 Å | 0.00
2: O1-C2-O3-H12 1°; O1-C2-C4-C5 -65°; C2-C4-C5-C6 64°; C5-C6-O7-H16 -24°; C5-C6-C8-C9 117°; hydrogen bond O7-H···O1 1.76 Å | 0.13
3: O1-C2-O3-H12 0°; O1-C2-C4-C5 8°; C2-C4-C5-C6 131°; C5-C6-O7-H16 155°; C5-C6-C8-C9 -133°; hydrogen bond O7-H···O10 1.91 Å | 0.91
4: O1-C2-O3-H12 -179°; O1-C2-C4-C5 115°; C2-C4-C5-C6 80°; C5-C6-O7-H16 154°; C5-C6-C8-C9 -136°; hydrogen bond O7-H···O10 1.86 Å | 3.85
5: O1-C2-O3-H12 0°; O1-C2-C4-C5 -130°; C2-C4-C5-C6 117°; C5-C6-O7-H16 156°; C5-C6-C8-C9 -132°; hydrogen bond O7-H···O10 1.91 Å | 4.82

19
O=C(O)C/C=C(\O)CC(=O)O conformer 1, 0.00 kJ/mol
O 2.5453 -1.0931 -1.8173
C 1.5955 -1.8305 -1.7887
O 1.4250 -2.8266 -2.6838
C 0.4754 -1.8034 -0.7856
C 0.5761 -0.6460 0.1502
C -0.4929 0.0124 0.5992
O -1.7525 -0.3756 0.2517
C -0.3919 1.1557 1.5692
C -1.1893 2.3543 1.1320
O -2.2600 2.2990 0.5717
O -0.6091 3.5136 1.4600
H 2.1850 -2.7867 -3.2777
H 0.5080 -2.7602 -0.2561
H -0.4737 -1.7939 -1.3201
H 1.5572 -0.3329 0.4736
H -2.3194 0.4088 0.2855
H 0.6442 1.4360 1.7300
H -0.8145 0.8533 2.5326
H -1.2085 4.2158 1.1738

19
O=C(O)C/C=C(\O)CC(=O)O conformer 2, 0.13 kJ/mol
O 0.1467 -1.0120 2.2765
C 1.1016 -1.3967 1.6345
O 1.5432 -2.6524 1.6982
C 1.8846 -0.5191 0.6985
C 1.0497 -0.0662 -0.4749
C -0.0355 0.7091 -0.3775
O -0.5789 1.1284 0.8047
C -0.7816 1.2464 -1.5564
C -2.2205 0.7603 -1.6785
O -2.7104 0.4516 -2.7278
O -2.9295 0.7334 -0.5400
H 0.9595 -3.1283 2.3049
H 2.2090 0.3440 1.2844
H 2.7658 -1.0497 0.3534
H 1.3698 -0.3581 -1.4629
H -0.3311 0.5039 1.5149
H -0.8219 2.3358 -1.4687
H -0.2735 0.9973 -2.4816
H -2.3469 0.9722 0.1985

19
O=C(O)C/C=C(\O)CC(=O)O conformer 3, 0.91 kJ/mol
O -0.2036 -2.6700 -2.1895
C 0.8082 -2.0206 -2.2132
O 1.9198 -2.4352 -2.8578
C 1.0169 -0.6710 -1.5805
C -0.1324 -0.2602 -0.7222
C 0.0178 0.2030 0.5195
O 1.2511 0.3062 1.0893
C -1.1532 0.5410 1.3989
C -1.0056 1.8721 2.0835
O 0.0393 2.3206 2.4961
O -2.1703 2.5133 2.2306
H 1.7006 -3.2914 -3.2456
H 1.1783 0.0324 -2.4024
H 1.9449 -0.6923 -1.0123
H -1.1318 -0.3832 -1.1110
H 1.2038 0.9920 1.7711
H -2.0804 0.5117 0.8354
H -1.2238 -0.1999 2.2015
H -1.9795 3.3315 2.7088

19
O=C(O)C/C=C(\O)CC(=O)O conformer 4, 3.85 kJ/mol
O 3.6064 0.5288 -1.9334
C 2.4199 0.4413 -1.7861
O 1.6101 1.4784 -2.0689
C 1.7194 -0.8111 -1.2810
C 1.0502 -0.5990 0.0474
C -0.1359 -0.0021 0.1698
O -0.7669 0.4825 -0.9458
C -0.8007 0.2791 1.4847
C -2.2671 -0.0569 1.4798
O -2.9889 0.0393 0.5127
O -2.7144 -0.4389 2.6772
H 0.6897 1.2470 -1.8761
H 0.9730 -1.1019 -2.0227
H 2.4701 -1.5916 -1.2147
H 1.5655 -0.9037 0.9460
H -1.7221 0.4947 -0.7714
H -0.7426 1.3505 1.7024
H -0.2999 -0.2495 2.2899
H -3.6658 -0.5869 2.5903